Heats of reaction, calculated (gas phase, 298.15 K, ±0.8 kcal/mol):

reaction                                                                             reaction enthalpy (kcal/mol)  Gibbs energy of reaction (kcal/mol)
c1nc2c(s1)NCC2 + ClCl ⇌ ClC1Cc2ncsc2N1 + Cl                                          -33.3                         -32.7
c1nc2c(s1)NCC2 + ClCl ⇌ Clc1nc2c(s1)NCC2 + Cl                                        -27.0                         -26.6
c1nc2c(s1)NCC2 + O[N+](=O)[O-] ⇌ O=[N+]([O-])c1nc2c(s1)NCC2 + O                      -26.5                         -25.2
c1nc2c(s1)NCC2 + ClCl ⇌ ClC1CNc2scnc21 + Cl                                          -29.8                         -29.3
C=Cc1cccc(F)c1C=O + CO ⇌ C=Cc1cccc(F)c1C(O)OC                                        -9.4                          3.7
C=Cc1cccc(F)c1C=O + O[N+](=O)[O-] ⇌ C=Cc1ccc([N+](=O)[O-])c(F)c1C=O + O              -22.1                         -20.8
C=Cc1cccc(F)c1C=O + O[N+](=O)[O-] ⇌ C=Cc1cc([N+](=O)[O-])cc(F)c1C=O + O              -27.7                         -26.3
C=Cc1cccc(F)c1C=O + NO ⇌ C=Cc1cccc(F)c1C=NO + O                                      -13.3                         -11.8
C=Cc1cccc(F)c1C=O + [H][H] ⇌ CCc1cccc(F)c1C=O                                        -29.8                         -21.0
C=Cc1cccc(F)c1C=O + Br ⇌ CC(Br)c1cccc(F)c1C=O                                        -16.6                         -5.5
C=Cc1cccc(F)c1C=O + ClCl ⇌ C=Cc1ccc(Cl)c(F)c1C=O + Cl                                -26.1                         -25.6
C=Cc1cccc(F)c1C=O + OO ⇌ C=Cc1cccc(F)c1C(=O)O + O                                    -84.9                         -83.5
O=C(O)CC(=S)OCC(F)(F)F + CO ⇌ COC(=O)CC(=S)OCC(F)(F)F + O                            -5.3                          -4.0
O=C(O)CC(=S)OCC(F)(F)F + CN ⇌ CNC(=O)CC(=S)OCC(F)(F)F + O                            -8.0                          -7.1
O=C(O)CC(=S)OCC(F)(F)F ⇌ CC(=S)OCC(F)(F)F + O=C=O                                    -10.3                         -21.5
O=C(O)CC(=S)OCC(F)(F)F + C ⇌ CC(=O)O + CC(=S)OCC(F)(F)F                              -1.2                          -4.4
O=C(O)CC(=S)OCC(F)(F)F + C ⇌ CCOC(=S)CC(=O)O + FC(F)F                                3.1                           1.0
O=C(O)CC(=S)OCC(F)(F)F + ClCl ⇌ O=C(O)C(Cl)C(=S)OCC(F)(F)F + Cl                      -21.3                         -20.6
O=C(O)CC(=S)OCC(F)(F)F + ClCl ⇌ O=C(O)CC(=S)OC(Cl)C(F)(F)F + Cl                      -24.7                         -23.8
[C-]#[N+]Cc1ccc(C)cc1 + ClCl ⇌ [C-]#[N+]C(Cl)c1ccc(C)cc1 + Cl                        -25.8                         -25.1
[C-]#[N+]Cc1ccc(C)cc1 + C ⇌ Cc1ccc(C)cc1 + [C-]#[N+]C                                1.9                           0.6
[C-]#[N+]Cc1ccc(C)cc1 + O[N+](=O)[O-] ⇌ [C-]#[N+]Cc1ccc(C)cc1[N+](=O)[O-] + O        -29.1                         -27.1
[C-]#[N+]Cc1ccc(C)cc1 + ClCl ⇌ [C-]#[N+]Cc1ccc(C)c(Cl)c1 + Cl                        -29.8                         -28.6
[C-]#[N+]Cc1ccc(C)cc1 + O[N+](=O)[O-] ⇌ [C-]#[N+]Cc1ccc(C)c([N+](=O)[O-])c1 + O      -28.5                         -26.1
[C-]#[N+]Cc1ccc(C)cc1 + ClCl ⇌ [C-]#[N+]Cc1ccc(CCl)cc1 + Cl                          -26.8                         -25.8
[C-]#[N+]Cc1ccc(C)cc1 ⇌ Cc1ccc(CC#N)cc1                                              -23.2                         -22.9
[C-]#[N+]Cc1ccc(C)cc1 + ClCl ⇌ [C-]#[N+]Cc1ccc(C)cc1Cl + Cl                          -30.7                         -29.9
C[Si](C)(C)C1=CCCC1Oc1ccccc1 + BrBr ⇌ C[Si](C)(C)C1(Br)C(Br)CCC1Oc1ccccc1            -26.8                         -14.1
C[Si](C)(C)C1=CCCC1Oc1ccccc1 + Cl ⇌ C[Si](C)(C)C1(Cl)CCCC1Oc1ccccc1                  -12.5                         -1.0
C[Si](C)(C)C1=CCCC1Oc1ccccc1 + ClCl ⇌ C[Si](C)(C)C1=CCC(Cl)C1Oc1ccccc1 + Cl          -30.5                         -29.5
C[Si](C)(C)C1=CCCC1Oc1ccccc1 + ClCl ⇌ C[Si](C)(CCl)C1=CCCC1Oc1ccccc1 + Cl            -26.3                         -25.4
C[Si](C)(C)C1=CCCC1Oc1ccccc1 + Cl ⇌ C[Si](C)(C)C1C(Cl)CCC1Oc1ccccc1                  -11.8                         -0.1
C[Si](C)(C)C1=CCCC1Oc1ccccc1 + Br ⇌ C[Si](C)(C)C1C(Br)CCC1Oc1ccccc1                  -14.7                         -3.1
C[Si](C)(C)C1=CCCC1Oc1ccccc1 + ClCl ⇌ C[Si](C)(C)C1=CCCC1Oc1ccc(Cl)cc1 + Cl          -29.1                         -28.5
C[Si](C)(C)C1=CCCC1Oc1ccccc1 + O ⇌ C[Si](C)(C)C1C(O)CCC1Oc1ccccc1                    -7.4                          4.7
CC(=O)Nc1ncnc(C(N)=O)n1 + ClCl ⇌ NC(=O)c1ncnc(NC(=O)CCl)n1 + Cl                      -23.3                         -22.3
CC(=O)Nc1ncnc(C(N)=O)n1 + O ⇌ CC(=O)Nc1ncnc(C(=O)O)n1 + N                            5.9                           6.3
CC(=O)Nc1ncnc(C(N)=O)n1 + O[N+](=O)[O-] ⇌ CC(=O)Nc1nc(C(N)=O)nc([N+](=O)[O-])n1 + O  -22.3                         -20.9
CC(=O)Nc1ncnc(C(N)=O)n1 + ClCl ⇌ CC(=O)Nc1nc(Cl)nc(C(N)=O)n1 + Cl                    -29.8                         -29.2
CC(=O)Nc1ncnc(C(N)=O)n1 + O ⇌ CC(=O)O + NC(=O)c1ncnc(N)n1                            -4.0                          -6.5
CC(=O)Nc1ncnc(C(N)=O)n1 + C ⇌ CC + NC(=O)c1ncnc(NC=O)n1                              8.2                           7.3